**Calculated conformers of NCc1cc2c(nn1)S[C@@H](C(F)F)C[C@H]2C(F)(F)F (gas phase, atoms numbered as in the SMILES, hydrogens last, ±0.4 kJ/mol)**

conformer  shape                                                                            ΔE (kJ/mol)
1          H20-N1-C2-C3 167°; N1-C2-C3-C4 -41°; S9-C10-C11-F12 -172°; C14-C15-C16-F17 72°   0.00
2          H20-N1-C2-C3 -60°; N1-C2-C3-C4 112°; S9-C10-C11-F12 -172°; C14-C15-C16-F17 71°   2.14
3          H20-N1-C2-C3 -56°; N1-C2-C3-C4 -125°; S9-C10-C11-F12 71°; C14-C15-C16-F17 -168°  2.48
4          H20-N1-C2-C3 55°; N1-C2-C3-C4 178°; S9-C10-C11-F12 -172°; C14-C15-C16-F17 -168°  3.32
5          H20-N1-C2-C3 -73°; N1-C2-C3-C4 -48°; S9-C10-C11-F12 -55°; C14-C15-C16-F17 -168°  4.78